## Heats of reaction, computed (gas phase, 298.15 K, from a machine-learned potential, ±0.8 kcal/mol)

reaction	type	ΔH (kcal/mol)	ΔG (kcal/mol)	log10 K
C=Cc1nc2ccc(F)cc2[nH]1 + water, O → CC(O)c1nc2ccc(F)cc2[nH]1	addition of water to the C=C bond	-10.6	0.6	-0.5
C=Cc1nc2ccc(F)cc2[nH]1 + water, O → OCCc1nc2ccc(F)cc2[nH]1	addition of water to the C=C bond	-9.9	1.9	-1.4
C=Cc1nc2ccc(F)cc2[nH]1 + nitric acid, O[N+](=O)[O-] → C=Cc1nc2c([N+](=O)[O-])cc(F)cc2[nH]1 + water, O	nitration of the aromatic ring with nitric acid	-24.4	-23.1	17.0
C=Cc1nc2ccc(F)cc2[nH]1 + hydrogen chloride, Cl → CC(Cl)c1nc2ccc(F)cc2[nH]1	addition of hydrogen chloride to the C=C bond	-14.0	-3.1	2.3
C=Cc1nc2ccc(N(C)C)cc2[nH]1 + methane, C → ethylene, C=C + Cc1nc2ccc(N(C)C)cc2[nH]1	exchange of groups with methane	6.7	5.6	-4.1
C=Cc1nc2ccc(N(C)C)cc2[nH]1 + chlorine, ClCl → C=Cc1nc2ccc(N(C)CCl)cc2[nH]1 + hydrogen chloride, Cl	chlorination of a saturated carbon	-33.8	-33.2	24.3
C=Cc1nc2ccc(N(C)C)cc2[nH]1 + hydrogen chloride, Cl → CC(Cl)c1nc2ccc(N(C)C)cc2[nH]1	addition of hydrogen chloride to the C=C bond	-14.2	-3.2	2.4
C=Cc1nc2ccc(N(C)C)cc2[nH]1 + water, O → CN(C)c1ccc2nc(CCO)[nH]c2c1	addition of water to the C=C bond	-10.1	2.0	-1.4
C=Cc1nc2ccc(N)cc2[nH]1 + nitric acid, O[N+](=O)[O-] → C=Cc1nc2cc([N+](=O)[O-])c(N)cc2[nH]1 + water, O	nitration of the aromatic ring with nitric acid	-31.6	-29.8	21.9
C=Cc1nc2ccc(N)cc2[nH]1 + water, O → CC(O)c1nc2ccc(N)cc2[nH]1	addition of water to the C=C bond	-10.1	1.1	-0.8
C=Cc1nc2ccc(N)cc2[nH]1 + hydrogen chloride, Cl → CC(Cl)c1nc2ccc(N)cc2[nH]1	addition of hydrogen chloride to the C=C bond	-14.2	-3.3	2.4
C=Cc1nc2ccc(N)cc2[nH]1 + hydrogen bromide, Br → Nc1ccc2nc(CCBr)[nH]c2c1	addition of hydrogen bromide to the C=C bond	-15.3	-4.3	3.2